## Vibrations (computed, isolated molecules, harmonic)

### C#CNCC/C(=C/[C@@H]1CCC[C@@H]1CO)c1conn1, C14H19N3O2

Vibrational wavenumbers, cm⁻¹: 28, 31, 48, 58, 71, 90, 97, 107, 127, 141, 164, 200, 206, 234, 243, 259, 280, 318, 362, 391, 398, 416, 453, 519, 528, 563, 584, 626, 635, 645, 651, 669, 678, 694, 732, 788, 801, 851, 887, 898, 911, 916, 939, 958, 972, 975, 1017, 1029, 1039, 1047, 1055, 1059, 1099, 1112, 1127, 1144, 1159, 1162, 1182, 1210, 1230, 1238, 1240, 1262, 1286, 1293, 1307, 1312, 1328, 1334, 1336, 1347, 1362, 1380, 1397, 1399, 1411, 1426, 1447, 1477, 1490, 1495, 1500, 1506, 1510, 1523, 1619, 1703, 2190, 2998, 3025, 3042, 3044, 3048, 3065, 3068, 3092, 3092, 3094, 3096, 3103, 3117, 3123, 3131, 3256, 3474, 3579, 3843
Zero-point energy: 199.0 kcal/mol
Entropy at 298.15 K (vibrations below 60 cm^-1 counted as 60): 596.5 J/(mol K)
Rotational constants (GHz): 0.390, 0.271, 0.183

### O=C(N[C@@H]1CS[C@@H](C(=O)Oc2ccn[nH]2)C1)N[C@H]1CS1, C11H14N4O3S2

Vibrational wavenumbers, cm⁻¹: 12, 22, 27, 39, 51, 62, 78, 83, 91, 120, 171, 183, 221, 263, 271, 308, 338, 340, 373, 397, 427, 450, 501, 516, 535, 575, 623, 641, 656, 664, 687, 697, 706, 740, 773, 780, 782, 808, 824, 892, 893, 914, 925, 927, 935, 956, 976, 1002, 1031, 1045, 1052, 1053, 1067, 1090, 1105, 1118, 1146, 1154, 1192, 1210, 1224, 1252, 1256, 1267, 1277, 1294, 1302, 1331, 1358, 1375, 1388, 1399, 1445, 1477, 1480, 1497, 1502, 1523, 1544, 1612, 1754, 1799, 3072, 3079, 3107, 3108, 3134, 3138, 3142, 3194, 3238, 3259, 3287, 3577, 3615, 3683
Zero-point energy: 163.7 kcal/mol
Entropy at 298.15 K (vibrations below 60 cm^-1 counted as 60): 608.2 J/(mol K)
Rotational constants (GHz): 0.669, 0.097, 0.092

### O=C(N[C@@H]1CS[C@H](C(=O)Oc2ccn[nH]2)C1)N[C@@H]1CS1, C11H14N4O3S2

Vibrational wavenumbers, cm⁻¹: 23, 40, 42, 51, 60, 70, 88, 105, 111, 135, 162, 187, 215, 254, 298, 330, 341, 347, 373, 400, 402, 452, 456, 494, 546, 560, 575, 611, 614, 662, 684, 717, 724, 758, 772, 785, 795, 801, 817, 857, 882, 887, 910, 921, 930, 940, 971, 1014, 1034, 1050, 1061, 1074, 1083, 1121, 1123, 1143, 1162, 1174, 1214, 1237, 1251, 1258, 1275, 1283, 1316, 1323, 1330, 1343, 1359, 1362, 1370, 1407, 1456, 1479, 1480, 1494, 1496, 1533, 1574, 1614, 1751, 1819, 3076, 3082, 3084, 3128, 3132, 3142, 3154, 3164, 3229, 3254, 3306, 3598, 3627, 3637
Zero-point energy: 164.2 kcal/mol
Entropy at 298.15 K (vibrations below 60 cm^-1 counted as 60): 600.8 J/(mol K)
Rotational constants (GHz): 0.445, 0.168, 0.131

### CS(=O)(=O)[C@@H]1CCC=C[C@@H]1Oc1ccccc1, C13H16O3S

Vibrational wavenumbers, cm⁻¹: 28, 39, 54, 81, 115, 126, 170, 181, 207, 226, 249, 286, 314, 327, 388, 414, 421, 465, 481, 488, 522, 532, 558, 622, 655, 689, 710, 729, 757, 779, 826, 853, 864, 885, 914, 938, 962, 977, 981, 989, 992, 1006, 1008, 1015, 1022, 1044, 1073, 1088, 1096, 1130, 1156, 1171, 1176, 1186, 1226, 1256, 1266, 1289, 1314, 1321, 1348, 1350, 1359, 1372, 1378, 1382, 1397, 1427, 1453, 1470, 1483, 1488, 1503, 1529, 1637, 1645, 1698, 3022, 3038, 3055, 3068, 3078, 3081, 3113, 3160, 3167, 3182, 3183, 3189, 3196, 3200, 3204, 3211
Zero-point energy: 169.7 kcal/mol
Entropy at 298.15 K (vibrations below 60 cm^-1 counted as 60): 523.5 J/(mol K)
Rotational constants (GHz): 0.680, 0.320, 0.245

### C1CC[C@@H]2[C@@H]3CCCC[C@@H]3CO[C@H]2CC1, C14H24O

Vibrational wavenumbers, cm⁻¹: 75, 92, 134, 154, 178, 222, 248, 273, 281, 305, 325, 356, 374, 385, 412, 454, 478, 512, 544, 576, 607, 673, 764, 769, 788, 826, 854, 868, 879, 893, 921, 940, 958, 970, 996, 1012, 1022, 1038, 1043, 1054, 1069, 1082, 1107, 1112, 1123, 1139, 1147, 1157, 1174, 1188, 1200, 1214, 1230, 1244, 1263, 1275, 1291, 1296, 1309, 1318, 1321, 1337, 1341, 1345, 1354, 1370, 1371, 1381, 1383, 1391, 1393, 1394, 1404, 1405, 1413, 1420, 1430, 1487, 1491, 1492, 1493, 1496, 1496, 1506, 1509, 1513, 1515, 2948, 2982, 2990, 2997, 3014, 3015, 3016, 3024, 3025, 3027, 3029, 3033, 3034, 3037, 3058, 3060, 3061, 3073, 3073, 3078, 3082, 3083, 3088, 3089
Zero-point energy: 228.1 kcal/mol
Entropy at 298.15 K (vibrations below 60 cm^-1 counted as 60): 463.4 J/(mol K)
Rotational constants (GHz): 1.219, 0.394, 0.338

### C1CC[C@@H]2[C@H]3CCCC[C@@H]3CO[C@@H]2CC1, C14H24O

Vibrational wavenumbers, cm⁻¹: 53, 81, 139, 167, 178, 202, 249, 256, 302, 328, 332, 352, 363, 411, 421, 442, 478, 485, 530, 554, 650, 705, 762, 788, 828, 845, 851, 860, 880, 887, 891, 929, 961, 969, 980, 992, 1002, 1034, 1052, 1063, 1071, 1089, 1095, 1109, 1131, 1138, 1143, 1166, 1168, 1188, 1206, 1232, 1238, 1243, 1262, 1266, 1288, 1298, 1309, 1315, 1327, 1338, 1356, 1362, 1371, 1374, 1382, 1386, 1390, 1390, 1392, 1396, 1402, 1403, 1406, 1415, 1422, 1484, 1487, 1488, 1489, 1491, 1494, 1501, 1505, 1508, 1512, 2960, 2981, 2989, 2995, 3000, 3008, 3010, 3013, 3018, 3022, 3025, 3029, 3031, 3040, 3058, 3060, 3064, 3073, 3073, 3074, 3074, 3076, 3079, 3096
Zero-point energy: 228.0 kcal/mol
Entropy at 298.15 K (vibrations below 60 cm^-1 counted as 60): 465.0 J/(mol K)
Rotational constants (GHz): 1.222, 0.410, 0.348